Bond strengths (computed, isolated molecules, 298.15 K, machine-learned potential, ±2 kJ/mol):

OC(Cl)c1ccc(F)cc1:

bond: radicals formed; bond dissociation enthalpy (kJ/mol)
C-O: hydroxyl radical, [OH] + Fc1ccc([CH]Cl)cc1; 352.3
C-Cl: O[CH]c1ccc(F)cc1 + chlorine atom, [Cl]; 298.6
C-C: O[CH]Cl + Fc1cc[c]cc1; 417.7
C-F: OC(Cl)c1cc[c]cc1 + fluorine atom, [F]; 529.9
O-H: [O]C(Cl)c1ccc(F)cc1 + hydrogen atom, [H]; 447.0
C-H: O[C](Cl)c1ccc(F)cc1 + hydrogen atom, [H]; 359.2
C-H: OC(Cl)c1[c]cc(F)cc1 + hydrogen atom, [H]; 474.7
C-H: OC(Cl)c1c[c]c(F)cc1 + hydrogen atom, [H]; 482.6

C=Cc1nccc(C(C)(C)C)n1:

C-C: vinyl radical, [CH]=C + CC(C)(C)c1ccn[c]n1; 478.4
C-C: C=Cc1n[c]ccn1 + tert-butyl radical, C[C](C)C; 401.5
C-C: C=Cc1nccc([C](C)C)n1 + methyl radical, [CH3]; 322.3
C-H: [CH]=Cc1nccc(C(C)(C)C)n1 + hydrogen atom, [H]; 470.3
C-H: C=[C]c1nccc(C(C)(C)C)n1 + hydrogen atom, [H]; 469.7
C-H: C=Cc1n[c]cc(C(C)(C)C)n1 + hydrogen atom, [H]; 443.4
C-H: C=Cc1nc[c]c(C(C)(C)C)n1 + hydrogen atom, [H]; 474.9
C-H: [CH2]C(C)(C)c1ccnc(C=C)n1 + hydrogen atom, [H]; 429.4